Conformers of CC(C)(C)C/C=N\CC=O, computed (gas phase, atoms numbered as in the SMILES, hydrogens last, ±0.4 kJ/mol)

conformer: shape | energy above the lowest (kJ/mol)
- 1: C1-C2-C5-C6 56°; C2-C5-C6-N7 105°; C6-N7-C8-C9 -147°; N7-C8-C9-O10 152° | 0.0
- 2: C1-C2-C5-C6 -176°; C2-C5-C6-N7 -109°; C6-N7-C8-C9 172°; N7-C8-C9-O10 -161° | 0.3
- 3: C1-C2-C5-C6 60°; C2-C5-C6-N7 -176°; C6-N7-C8-C9 -176°; N7-C8-C9-O10 166° | 1.4
- 4: C1-C2-C5-C6 63°; C2-C5-C6-N7 -113°; C6-N7-C8-C9 -75°; N7-C8-C9-O10 17° | 1.6